Reaction enthalpies from bond strengths (calculated, isolated molecules, 298.15 K, bond dissociation enthalpies in kcal/mol, machine-learned potential, ±0.5 kcal/mol):

CC(C)CC(O)C#N + BrBr -> N#CC(O)Br + CC(C)CBr; broken C-C in CC(C)CC(O)C#N 78.5, Br-Br in BrBr 46.0; formed C-Br in N#CC(O)Br 54.6, C-Br in CC(C)CBr 71.8; ΔH 124.5 - 126.4 = -1.9 kcal/mol

C[Si](C)(C)c1ccc(Cl)c(O)c1 + Cl -> C[Si](C)(C)c1cc(O)c(Cl)c(Cl)c1 + [H][H]; broken C-H in C[Si](C)(C)c1ccc(Cl)c(O)c1 113.6, Cl-H in Cl 103.0; formed C-Cl in C[Si](C)(C)c1cc(O)c(Cl)c(Cl)c1 96.0, H-H in [H][H] 104.1; ΔH 216.6 - 200.1 = 16.5 kcal/mol

C=CC(=O)CCC(=O)C#CC + O -> CC#CC(=O)CCO + C=CC=O; broken C-C in C=CC(=O)CCC(=O)C#CC 84.7, O-H in O 118.6; formed C-O in CC#CC(=O)CCO 96.1, C-H in C=CC=O 90.6; ΔH 203.3 - 186.7 = 16.6 kcal/mol

C=Cc1cccc(CSC)c1 + F -> CSCc1cccc(F)c1 + C=C; broken C-C in C=Cc1cccc(CSC)c1 115.9, F-H in F 136.3; formed C-F in CSCc1cccc(F)c1 126.5, C-H in C=C 110.5; ΔH 252.2 - 237.0 = 15.2 kcal/mol